# Reaction enthalpies from bond strengths, calculated (isolated molecules, 298.15 K, bond dissociation enthalpies in kJ/mol, machine-learned potential, ±2 kJ/mol)

CC(C)(C)c1ccc([N+](=O)[O-])nn1 + BrBr → O=[N+]([O-])c1ccc(Br)nn1 + CC(C)(C)Br: ΔH -12 kJ/mol
  broken: C-C in CC(C)(C)c1ccc([N+](=O)[O-])nn1 419, Br-Br in BrBr 192
  formed: C-Br in O=[N+]([O-])c1ccc(Br)nn1 326, C-Br in CC(C)(C)Br 297

CC(=O)NCC(N)CC(F)(F)F + ClCl → CC(=O)NCCl + NC(Cl)CC(F)(F)F: ΔH -92 kJ/mol
  broken: C-C in CC(=O)NCC(N)CC(F)(F)F 321, Cl-Cl in ClCl 242
  formed: C-Cl in CC(=O)NCCl 323, C-Cl in NC(Cl)CC(F)(F)F 332